Calculated tautomeric equilibria (gas phase, 298.15 K, machine-learned potential, ±0.7 kcal/mol)

| tautomer A | tautomer B | ΔH (A to B) (kcal/mol) | ΔG (A to B) (kcal/mol) | B at equilibrium (%) |
| --- | --- | --- | --- | --- |
| C=CC=C(C(=O)COC)[Si](C)(C)C | C=CC=C(C(O)=COC)[Si](C)(C)C | 6.2 | 5.4 | <1 |
| C=CC=C(C(=O)Cc1ccccc1)C1CO1 | C=CC=C(C(O)=Cc1ccccc1)C1CO1 | 6.8 | 6.7 | <1 |
| C=CC=C(C(=O)OC(C)=O)c1ccc(F)cc1 | C=CC=C(C(=O)OC(=C)O)c1ccc(F)cc1 | 17.6 | 18.4 | <1 |
| C=CC=C(C(=O)OC(C)=O)c1ccccc1 | C=CC=C(C(=O)OC(=C)O)c1ccccc1 | 19.0 | 19.6 | <1 |